**Geometry and vibrations of C#C[C@H](OC(=O)[C@H]1CC[C@H]1C(C)(C)C)c1nnon1, C13H17N3O3 (calculated, isolated molecules, Å, at the energy minimum)**

Frequencies (harmonic, cm-1): 10, 32, 42, 62, 68, 87, 99, 113, 130, 190, 212, 228, 236, 259, 266, 285, 291, 296, 318, 343, 360, 385, 435, 458, 461, 530, 574, 617, 659, 662, 665, 676, 691, 742, 762, 780, 809, 828, 905, 924, 946, 950, 952, 954, 959, 967, 977, 1005, 1022, 1046, 1049, 1065, 1082, 1086, 1106, 1109, 1172, 1201, 1228, 1250, 1258, 1271, 1274, 1290, 1302, 1314, 1328, 1366, 1380, 1400, 1404, 1410, 1432, 1474, 1479, 1486, 1489, 1494, 1503, 1512, 1516, 1524, 1602, 1802, 2188, 3023, 3024, 3028, 3043, 3074, 3081, 3093, 3097, 3102, 3104, 3109, 3111, 3112, 3130, 3134, 3150, 3461
Zero-point energy: 181.5 kcal/mol
Entropy at 298.15 K (vibrations below 60 cm^-1 counted as 60): 589.2 J/(mol K)
Rotational constants (GHz): 0.572, 0.278, 0.211

36
C#C[C@H](OC(=O)[C@H]1CC[C@H]1C(C)(C)C)c1nnon1
C 2.924 1.130 1.309
C -2.287 -1.482 -0.239
H 2.873 -0.618 -0.779
C 2.102 -0.807 -0.030
H 0.014 2.832 0.889
H 3.374 0.448 2.031
C 1.180 1.478 -0.382
N -1.311 -3.721 -0.942
H 0.294 1.083 2.236
H 1.995 1.627 -1.096
H 1.351 3.684 0.083
H 3.677 1.372 0.557
C 0.634 2.871 -0.005
H -5.349 -1.717 -2.348
C -0.245 2.811 -1.272
O -1.256 -0.731 -0.890
C -0.094 1.274 -1.282
H 1.251 -1.273 -0.529
C -1.703 -2.827 0.035
C -3.484 -1.567 -1.071
H 0.084 0.776 -2.232
H 0.256 3.247 -2.134
O -0.933 -4.507 1.020
H 2.659 2.050 1.833
C 1.692 0.490 0.667
H 1.174 -0.411 2.550
C 0.684 0.178 1.773
O -2.065 1.119 0.109
H -0.157 -0.411 1.413
C -1.246 0.604 -0.602
N -1.479 -3.289 1.225
H -1.259 3.193 -1.196
H 2.503 -1.519 0.693
N -0.847 -4.728 -0.360
H -2.533 -1.008 0.712
C -4.475 -1.650 -1.749